Calculated effects of one substituent (gas phase, 298.15 K, ±2 kJ/mol)

Bond dissociation enthalpy:

substituent     molecule            product                     bond dissociation enthalpy (kJ/mol)
isopropenyl     C=C(C)C1C=C(Br)C1   C=C(C)[C]1C=C(Br)C1 + [H]   343
propynyl        CC#CC1C=C(Br)C1     CC#C[C]1C=C(Br)C1 + [H]     344
acetamido       CC(=O)NC1C=C(Br)C1  CC(=O)N[C]1C=C(Br)C1 + [H]  368
2-hydroxyethyl  OCCC1C=C(Br)C1      OCC[C]1C=C(Br)C1 + [H]      378
methoxymethyl   COCC1C=C(Br)C1      COC[C]1C=C(Br)C1 + [H]      382
H               BrC1=CCC1           BrC1=C[CH]C1 + [H]          383

Hydrogenation of the C=O bond with [H][H]:

substituent        molecule            product            reaction enthalpy (kJ/mol)
trifluoromethyl    C=CCC(=O)CC(F)(F)F  C=CCC(O)CC(F)(F)F  -76
dimethylamino      C=CCC(=O)CN(C)C     C=CCC(O)CN(C)C     -73
mercapto           C=CCC(=O)CS         C=CCC(O)CS         -71
oxiranyl           C=CCC(=O)CC1CO1     C=CCC(O)CC1CO1     -70
phenyl             C=CCC(=O)Cc1ccccc1  C=CCC(O)Cc1ccccc1  -68
H                  C=CCC(C)=O          C=CCC(C)O          -66
dimethylphosphino  C=CCC(=O)CP(C)C     C=CCC(O)CP(C)C     -58
isopropyl          C=CCC(=O)CC(C)C     C=CCC(O)CC(C)C     -57